Acidities (calculated, isolated molecules, 298.15 K, ±2 kJ/mol):

CSCC(=O)OCC(C)=O

ion formed,atom,deprotonation enthalpy (kJ/mol)
CS[CH-]C(=O)OCC(C)=O,C,1466.4
CSCC(=O)O[CH-]C(C)=O,C,1487.2
[CH2-]C(=O)COC(=O)CSC,C,1493.9

CS(=O)(=O)C1CCCC(F)O1

ion formed,atom,deprotonation enthalpy (kJ/mol)
[CH2-]S(=O)(=O)C1CCCC(F)O1,C,1522.7
CS(=O)(=O)[C-]1CCCC(F)O1,C,1539.3

NC(=O)CNC(=O)OCc1ccccc1

ion formed,atom,deprotonation enthalpy (kJ/mol)
NC(=O)C[N-]C(=O)OCc1ccccc1,N,1450.8
[NH-]C(=O)CNC(=O)OCc1ccccc1,N,1467.8
NC(=O)[CH-]NC(=O)OCc1ccccc1,C,1522.6

C#CCNS(=O)(=O)CC#C

ion formed,atom,deprotonation enthalpy (kJ/mol)
C#CC[N-]S(=O)(=O)CC#C,N,1419.5
C#C[CH-]S(=O)(=O)NCC#C,C,1452.4
[C-]#CCS(=O)(=O)NCC#C,C,1505.8
[C-]#CCNS(=O)(=O)CC#C,C,1514.6

FC(F)(F)c1ccccc1S

ion formed,atom,deprotonation enthalpy (kJ/mol)
FC(F)(F)c1ccccc1[S-],S,1391.7